**Geometry, calculated (isolated molecules, Å, at the energy minimum)**

21
C6H8N2O5
C -2.6729 0.4400 -1.5966
O 1.0672 -0.0671 0.4648
N -2.9583 0.3698 2.3458
N -3.0272 0.4232 1.0795
C -1.7797 0.2481 0.5469
H -3.4076 -0.3435 -1.4284
O 2.0315 -0.8839 -1.9653
H 3.8565 -0.3901 -1.2564
H 3.0391 0.2233 1.0500
H 2.7062 0.9538 -1.2823
C -0.9156 0.0793 1.5903
O -1.5270 0.2416 -0.7565
C 2.4657 -0.3919 0.3585
C 2.8186 -0.1150 -1.0805
C 0.5277 -0.1732 1.6838
H 2.5991 -1.4426 0.6101
H 1.1114 -0.6894 -1.7655
H -3.1235 1.4098 -1.3998
H -2.2933 0.3953 -2.6101
O -1.6396 0.1496 2.7190
O 1.1217 -0.4369 2.6927
SMILES: COc1nnoc1C(=O)OCCO

23
C7H11NO3S
C -2.8498 -0.2482 0.3614
O 1.4928 -0.2414 -2.0751
C 1.6586 0.4469 0.4529
H -2.1398 1.2611 -1.1696
H 0.6259 1.6639 -1.6799
S 1.8097 -0.8180 -0.7956
N 0.4405 2.2389 -0.8664
H 0.5597 2.0915 1.1883
H 1.1665 2.9398 -0.8220
C -0.8343 0.7010 0.4619
H 2.5988 0.9918 0.3572
C -1.9660 0.6803 -0.2826
O 3.0891 -1.4326 -0.5937
C -2.1864 -0.7132 1.4458
H 1.6582 -0.0690 1.4130
H 0.7102 -2.3707 0.5950
H 0.7669 -2.8341 -1.1275
O -0.9495 -0.1452 1.5275
H -2.4373 -1.4056 2.2275
C 0.4682 1.4190 0.3305
H -0.4143 -1.6068 -0.5812
C 0.5760 -2.0248 -0.4257
H -3.8438 -0.5246 0.0584
SMILES: CS(=O)(=O)C[C@@H](N)c1ccco1

20
C6H10N2O2
H 1.4148 1.6001 -2.1029
C -0.4239 -0.4125 0.0103
H -0.4159 -1.8028 -1.7620
C 1.0362 0.0805 0.1804
C 1.3096 1.5505 -0.0650
H -2.9718 -1.8668 1.9489
N 0.0752 -1.3445 -1.0111
H -1.0688 0.3690 -0.3923
O 2.2910 -0.9963 -1.7459
H -3.1264 -0.6005 0.6236
H -0.4748 -1.8778 1.6427
C -1.0548 -1.0801 1.1887
H 0.7945 2.1370 0.6957
H 1.4997 -0.2627 1.1050
H 0.7675 2.9452 -1.4614
C 1.3476 -0.8305 -1.0182
C -2.5052 -1.0821 1.3686
N 0.7960 1.9393 -1.3767
O -1.6737 -0.1920 2.1193
H 2.3831 1.7267 0.0525
SMILES: NC[C@@H]1C(=O)N[C@H]1[C@@H]1CO1